Geometry, computed (isolated molecules, Å, at the energy minimum)

CN(C)C[C@H](F)Cc1ccccc1, C11H16FN

Rotational constants (GHz): 1.330, 0.508, 0.402

29
C11H16FN
H 0.5845 3.3157 1.4760
H -1.0470 -1.3719 -2.8095
C -1.4932 -0.6917 0.2938
H -1.3558 -0.9659 2.9864
C 0.7456 -1.1966 -0.8257
H -0.3737 1.7339 -0.1734
C 1.6622 0.4799 -2.2383
H 1.3523 -0.6889 -0.0738
H 0.5906 2.7412 3.8834
H -1.8167 -0.1675 -0.6035
H 2.0545 1.0015 -1.3660
C -0.3781 1.4945 0.8818
C -0.1137 -0.8757 -3.0574
C 0.1705 2.0544 3.1625
H -0.1233 -2.2796 0.7837
H 0.5693 -1.6246 -3.4869
C -0.9296 0.2811 1.2941
H 1.3329 -2.0506 -1.2001
H -2.3522 -1.2118 0.7182
H 1.4313 1.2157 -3.0071
F -1.1154 -2.6944 -0.9004
C -0.9215 -0.0312 2.6535
H 2.4468 -0.1876 -2.6268
C -0.4702 -1.7421 -0.1021
C -0.3758 0.8471 3.5834
C 0.1663 2.3760 1.8094
H -0.3092 -0.1153 -3.8118
H -0.3839 0.5927 4.6341
N 0.4524 -0.2382 -1.8778

NCc1nc(C2CC2)c[nH]1, C7H11N3

Rotational constants (GHz): 3.720, 0.728, 0.649

21
C7H11N3
H -0.4043 -2.9850 2.3776
H -0.2807 -1.4092 -2.3872
N 0.3060 -1.7652 -0.3440
N 0.5807 -2.8631 2.1812
H 0.4638 -0.7996 2.8209
H 0.2786 3.5154 -2.0455
H -2.1335 3.0960 -1.4306
H 1.9799 -1.3326 2.1094
H 1.0860 -3.2624 2.9591
H -0.8299 1.3710 -2.6816
C -0.1952 0.2810 -0.9271
C 0.0658 2.8107 -1.2562
C 0.4287 -0.9416 0.7222
H -1.5767 2.3459 0.1446
C -1.3663 2.5616 -0.8916
C -0.0965 -0.9943 -1.4136
N 0.1324 0.3005 0.4145
C 0.8958 -1.4395 2.0490
C -0.5886 1.5077 -1.6371
H 0.7904 2.7590 -0.4580
H 0.4638 -2.7561 -0.3059

CCc1cccc2cncc(/N=C/[C@H]3[C@H](CCN)CC[C@@H]3C#N)c12, C20H24N4

Rotational constants (GHz): 0.393, 0.152, 0.127

48
C20H24N4
H 2.6453 1.3955 -3.4231
C -0.0211 -2.7119 0.9348
H -1.8789 1.0994 1.2295
N -0.7063 -0.5489 0.1824
C -0.1731 2.0624 2.1309
N 3.3345 0.5503 -1.6551
H 1.3053 -0.6238 -0.2898
H -2.1408 1.1207 4.7598
H 0.1727 2.3510 3.1236
C 0.1981 0.5846 -1.7613
H 0.2301 -2.9370 -0.0943
H -0.1041 -4.2804 3.7744
H 3.9529 1.3362 -1.5036
N -1.4234 3.5461 -0.8975
H 2.0043 -1.0206 -4.3086
C -1.2031 1.1841 -2.0033
C -1.5127 1.3314 2.2247
C -1.7554 0.1763 4.3966
C 0.3043 -0.2610 -0.5356
H 0.6208 1.5933 -4.2561
C -0.5147 -1.4609 1.2395
H -0.9841 -2.9249 5.5341
C -1.3916 1.2277 -3.5463
H 3.8422 -0.2713 -1.3511
H -0.1725 0.2607 -5.0927
H -2.2437 1.9926 2.6917
H 0.5917 1.4244 1.6873
N 0.1385 -3.7225 1.8219
C -0.7515 -2.2394 3.5048
C -1.6178 -0.8942 5.3008
H -1.6713 2.2194 -3.8930
C -1.1132 -2.0870 4.8621
H -2.1920 0.5440 -3.8239
H -0.1393 -1.0911 -3.0502
C 1.9366 -0.6421 -3.2861
C 3.0065 0.4253 -3.0781
C -1.4099 0.0838 3.0647
H 0.9386 1.3830 -1.6757
H 3.8777 0.1806 -3.6935
H -1.9037 -0.7627 6.3349
C -0.9057 -1.1673 2.5843
C -0.0590 0.7484 -4.1252
C -1.3385 2.4974 -1.3795
H -1.9432 0.5317 -1.5404
C -0.2232 -3.4765 3.0560
H -0.2691 2.9573 1.5185
C 0.4927 -0.1951 -3.0587
H 2.1701 -1.4889 -2.6345

CCc1cccc2cncc(/N=C/[C@H]3[C@@H](CCN)CC[C@H]3C#N)c12, C20H24N4

Rotational constants (GHz): 0.360, 0.154, 0.141

48
C20H24N4
H -2.0325 -1.1298 1.3127
C -0.7548 1.6260 -3.0237
H 1.5830 3.6458 5.1524
C -0.4440 0.2604 1.5702
H 1.4199 -2.2747 -0.4014
H 1.6606 3.8270 0.2216
H -2.4499 -2.6021 -3.3713
C 0.1850 1.1881 2.4611
H 2.2041 0.8328 0.5455
C -1.6887 0.6786 3.9623
H 1.1296 -3.9680 -0.0372
H 3.2099 2.1348 1.1581
C 1.6193 2.7951 -0.1267
H 2.7722 3.3060 3.0189
N 1.8869 -3.5220 -1.9966
N -0.7717 2.7728 -2.8715
C 1.1789 2.9610 4.4204
H -2.7204 -1.8642 -1.8043
N -2.2366 -0.1833 3.1432
C -0.7569 0.1746 -3.1893
H -0.5252 2.4115 5.5919
N 0.1316 -0.0929 0.3341
C 1.8531 2.7634 3.2009
H 0.9611 -0.5417 -2.0196
C -0.3983 -3.0537 -1.2268
H -2.9025 0.2104 -2.8183
C -0.6258 -2.0241 -2.3208
H -2.1932 0.8505 4.9069
C -0.1263 -0.5960 -2.0124
C 1.0625 -3.2123 -0.8271
C -1.6004 -0.3807 1.9648
C 1.3962 1.9111 2.2171
H 2.1895 2.7258 -1.0527
H -0.1729 -0.0551 -4.0812
H 1.6731 -4.4509 -2.3377
H 0.5809 2.5664 -0.3584
C 0.0176 2.2820 4.6652
C -2.1807 -0.4175 -3.3377
H -0.0708 -2.3413 -3.2063
C -0.4896 1.3877 3.6965
H -0.9761 -2.7903 -0.3369
H 2.8651 -3.5297 -1.7428
C 2.1820 1.8472 0.9319
H -1.6612 0.2500 -0.6266
H -0.7878 -4.0165 -1.5724
C -2.0983 -1.8206 -2.7003
C -0.6232 -0.0975 -0.6915
H -2.4744 -0.4438 -4.3843